Computed conformers (isolated molecules, atoms numbered as in the SMILES, hydrogens last, ±0.1 kcal/mol)

CN(Cc1ccc(Cl)cc1)C(=O)CS

conformer,shape,ΔE (kcal/mol)
1,C1-N2-C3-C4 -70°; N2-C3-C4-C5 -73°; C1-N2-C11-O12 167°; N2-C11-C13-S14 81°; C11-C13-S14-H26 59°,0.00
2,C1-N2-C3-C4 -81°; N2-C3-C4-C5 -70°; C1-N2-C11-O12 178°; N2-C11-C13-S14 -74°; C11-C13-S14-H26 -57°,0.38
3,C1-N2-C3-C4 88°; N2-C3-C4-C5 -173°; C1-N2-C11-O12 3°; N2-C11-C13-S14 -84°; C11-C13-S14-H26 -54°,0.47
4,C1-N2-C3-C4 -70°; N2-C3-C4-C5 -71°; C1-N2-C11-O12 169°; N2-C11-C13-S14 -179°; C11-C13-S14-H26 2°,0.86
5,C1-N2-C3-C4 76°; N2-C3-C4-C5 -112°; C1-N2-C11-O12 -173°; N2-C11-C13-S14 165°; C11-C13-S14-H26 18°,0.90

C=CCC[C@H](O)[C@H](O)[C@H]1CO1

conformer,shape,ΔE (kcal/mol)
1,C1-C2-C3-C4 -111°; C2-C3-C4-C5 -63°; C3-C4-C5-O6 -63°; C4-C5-O6-H20 -173°; C4-C5-C7-O8 175°; hydrogen bond O6-H···O8 2.22 Å; hydrogen bond O8-H···O11 2.12 Å,0.00
2,C1-C2-C3-C4 122°; C2-C3-C4-C5 -52°; C3-C4-C5-O6 -53°; C4-C5-O6-H20 74°; C4-C5-C7-O8 -58°; hydrogen bond O8-H···O11 2.15 Å,0.32
3,C1-C2-C3-C4 -117°; C2-C3-C4-C5 -179°; C3-C4-C5-O6 -58°; C4-C5-O6-H20 -76°; C4-C5-C7-O8 64°,0.73
4,C1-C2-C3-C4 -9°; C2-C3-C4-C5 -75°; C3-C4-C5-O6 -64°; C4-C5-O6-H20 -74°; C4-C5-C7-O8 61°,1.22
5,C1-C2-C3-C4 123°; C2-C3-C4-C5 -51°; C3-C4-C5-O6 -50°; C4-C5-O6-H20 74°; C4-C5-C7-O8 67°; hydrogen bond O8-H···O6 2.19 Å,1.29

C=CCC[C@H](O)[C@@H](O)[C@@H]1CO1

conformer,shape,ΔE (kcal/mol)
1,C1-C2-C3-C4 118°; C2-C3-C4-C5 179°; C3-C4-C5-O6 -59°; C4-C5-O6-H20 -171°; C4-C5-C7-O8 177°; hydrogen bond O6-H···O8 2.21 Å; hydrogen bond O8-H···O11 2.17 Å,0.00
2,C1-C2-C3-C4 117°; C2-C3-C4-C5 175°; C3-C4-C5-O6 -60°; C4-C5-O6-H20 -75°; C4-C5-C7-O8 69°; hydrogen bond O6-H···O8 2.24 Å; hydrogen bond O8-H···O11 2.16 Å,0.25
3,C1-C2-C3-C4 -122°; C2-C3-C4-C5 56°; C3-C4-C5-O6 -176°; C4-C5-O6-H20 -72°; C4-C5-C7-O8 65°; hydrogen bond O8-H···O11 2.17 Å,0.30
4,C1-C2-C3-C4 -118°; C2-C3-C4-C5 -177°; C3-C4-C5-O6 -60°; C4-C5-O6-H20 172°; C4-C5-C7-O8 68°; hydrogen bond O6-H···O11 2.03 Å; hydrogen bond O8-H···O6 2.15 Å,0.33
5,C1-C2-C3-C4 -3°; C2-C3-C4-C5 -176°; C3-C4-C5-O6 63°; C4-C5-O6-H20 -174°; C4-C5-C7-O8 -179°; hydrogen bond O8-H···O11 2.21 Å,0.89